Bond dissociation enthalpy by substituent (calculated, isolated molecules, 298.15 K, from a machine-learned potential, ±2 kJ/mol)

substituent	molecule	product	bond dissociation enthalpy (kJ/mol)
2-thienyl	CSSCc1cccs1	CS[S] + [CH2]c1cccs1	191
4-chlorophenyl	CSSCc1ccc(Cl)cc1	CS[S] + [CH2]c1ccc(Cl)cc1	202
carboxy	CSSCC(=O)O	CS[S] + [CH2]C(=O)O	222
carbamoyl	CSSCC(N)=O	CS[S] + [CH2]C(N)=O	233
dihydroxyboryl	CSSCB(O)O	CS[S] + [CH2]B(O)O	236
methoxy	COCSSC	[CH2]OC + CS[S]	237
difluoromethyl	CSSCC(F)F	CS[S] + [CH2]C(F)F	249
2-oxopropyl	CSSCCC(C)=O	CS[S] + [CH2]CC(C)=O	253